Enthalpies of homolysis, calculated (gas phase, 298.15 K, some bonds left out, ±2 kJ/mol)

CS(=O)C(O)C(=O)CO

bond: radicals formed; enthalpy of homolysis (kJ/mol)
- O-H: CS(=O)C(O)C(=O)C[O] + [H]; 463.6
- C-H: [CH2]S(=O)C(O)C(=O)CO + [H]; 425.8
- C-O: CS(=O)[CH]C(=O)CO + [OH]; 389.5
- C-O: [CH2]C(=O)C(O)S(C)=O + [OH]; 379.9
- C-C: CS(=O)C(O)[C]=O + [CH2]O; 364.9
- C-H: CS(=O)[C](O)C(=O)CO + [H]; 348.3
- C-C: CS(=O)[CH]O + O=[C]CO; 342.6
- C-H: CS(=O)C(O)C(=O)[CH]O + [H]; 342.2
- C-S: [CH3] + O=[S]C(O)C(=O)CO; 241.1
- C-S: C[S]=O + O=C([CH]O)CO; 161.2

N#CCC(O)C(=O)CO

- C-C: [C]#N + [CH2]C(O)C(=O)CO; 499.2
- O-H: N#CCC([O])C(=O)CO + [H]; 450.7
- O-H: N#CCC(O)C(=O)C[O] + [H]; 447.2
- C-H: N#C[CH]C(O)C(=O)CO + [H]; 391.6
- C-O: N#CC[CH]C(=O)CO + [OH]; 368.9
- C-O: [CH2]C(=O)C(O)CC#N + [OH]; 364.6
- C-C: N#CCC(O)[C]=O + [CH2]O; 352.8
- C-C: N#CC[CH]O + O=[C]CO; 343.6
- C-H: N#CC[C](O)C(=O)CO + [H]; 340.2
- C-H: N#CCC(O)C(=O)[CH]O + [H]; 329.5
- C-C: [CH2]C#N + O=C([CH]O)CO; 264.8

NC(=O)C(O)C(=O)CO

- N-H: [NH]C(=O)C(O)C(=O)CO + [H]; 493.1
- O-H: NC(=O)C(O)C(=O)C[O] + [H]; 466.8
- O-H: NC(=O)C([O])C(=O)CO + [H]; 464.3
- C-N: [NH2] + O=[C]C(O)C(=O)CO; 446.6
- C-O: NC(=O)[CH]C(=O)CO + [OH]; 380.4
- C-O: [CH2]C(=O)C(O)C(N)=O + [OH]; 376.8
- C-C: NC(=O)C(O)[C]=O + [CH2]O; 366.6
- C-H: NC(=O)C(O)C(=O)[CH]O + [H]; 338.5
- C-H: NC(=O)[C](O)C(=O)CO + [H]; 326.9
- C-C: NC(=O)[CH]O + O=[C]CO; 317.5
- C-C: N[C]=O + O=C([CH]O)CO; 307.8

NC(O)C(=O)CO

- O-H: NC(O)C(=O)C[O] + [H]; 458.0
- N-H: [NH]C(O)C(=O)CO + [H]; 425.9
- C-O: [CH2]C(=O)C(N)O + [OH]; 369.3
- C-C: NC(O)[C]=O + [CH2]O; 358.1
- C-C: N[CH]O + O=[C]CO; 346.9
- C-H: NC(O)C(=O)[CH]O + [H]; 329.9
- C-O: N[CH]C(=O)CO + [OH]; 322.9
- C-H: N[C](O)C(=O)CO + [H]; 310.3
- C-N: [NH2] + O=C([CH]O)CO; 307.1

NCC(O)C(=O)CO

- O-H: NCC(O)C(=O)C[O] + [H]; 460.1
- O-H: NCC([O])C(=O)CO + [H]; 449.1
- N-H: [NH]CC(O)C(=O)CO + [H]; 419.9
- C-H: N[CH]C(O)C(=O)CO + [H]; 384.0
- C-O: NC[CH]C(=O)CO + [OH]; 376.2
- C-O: [CH2]C(=O)C(O)CN + [OH]; 373.2
- C-N: [NH2] + [CH2]C(O)C(=O)CO; 369.3
- C-C: NCC(O)[C]=O + [CH2]O; 351.2
- C-C: NC[CH]O + O=[C]CO; 341.9
- C-H: NC[C](O)C(=O)CO + [H]; 335.9
- C-H: NCC(O)C(=O)[CH]O + [H]; 331.1
- C-C: [CH2]N + O=C([CH]O)CO; 278.8

O=C(CO)C(O)C1CC1

- C-H: O=C(CO)C(O)C1[CH]C1 + [H]; 455.0
- O-H: [O]CC(=O)C(O)C1CC1 + [H]; 452.3
- C-H: O=C(CO)C(O)[C]1CC1 + [H]; 449.7
- O-H: [O]C(C(=O)CO)C1CC1 + [H]; 446.1
- C-O: [CH2]C(=O)C(O)C1CC1 + [OH]; 371.5
- C-C: O=[C]C(O)C1CC1 + [CH2]O; 352.8
- C-O: O=C([CH]C1CC1)CO + [OH]; 351.9
- C-C: O=[C]CO + O[CH]C1CC1; 344.8
- C-C: O=C([CH]O)CO + [CH]1CC1; 340.4
- C-H: O=C([CH]O)C(O)C1CC1 + [H]; 337.6
- C-H: O=C(CO)[C](O)C1CC1 + [H]; 317.0

O=C(CO)C(O)C1CO1

- O-H: [O]C(C(=O)CO)C1CO1 + [H]; 456.4
- O-H: [O]CC(=O)C(O)C1CO1 + [H]; 456.1
- C-H: O=C(CO)C(O)C1[CH]O1 + [H]; 440.6
- C-H: O=C(CO)C(O)[C]1CO1 + [H]; 437.7
- C-O: [CH2]C(=O)C(O)C1CO1 + [OH]; 368.5
- C-O: O=C([CH]C1CO1)CO + [OH]; 363.1
- C-C: O=[C]C(O)C1CO1 + [CH2]O; 352.2
- C-H: O=C(CO)[C](O)C1CO1 + [H]; 337.1
- C-H: O=C([CH]O)C(O)C1CO1 + [H]; 333.7
- C-C: O=[C]CO + O[CH]C1CO1; 332.3
- C-C: O=C([CH]O)CO + [CH]1CO1; 326.5

O=C(CO)C(O)CCO

- O-H: [O]C(CCO)C(=O)CO + [H]; 458.2
- O-H: [O]CC(=O)C(O)CCO + [H]; 446.5
- O-H: [O]CCC(O)C(=O)CO + [H]; 442.3
- C-H: O=C(CO)C(O)[CH]CO + [H]; 424.9
- C-H: O=C(CO)C(O)C[CH]O + [H]; 400.0
- C-O: [CH2]CC(O)C(=O)CO + [OH]; 400.0
- C-O: [CH2]C(=O)C(O)CCO + [OH]; 375.3
- C-C: [CH2]C(O)C(=O)CO + [CH2]O; 373.4
- C-O: O=C([CH]CCO)CO + [OH]; 372.9
- C-C: O=[C]C(O)CCO + [CH2]O; 353.8
- C-C: O=[C]CO + O[CH]CCO; 344.4
- C-H: O=C([CH]O)C(O)CCO + [H]; 341.1
- C-H: O=C(CO)[C](O)CCO + [H]; 331.6
- C-C: O=C([CH]O)CO + [CH2]CO; 309.9